# Geometry and vibrations, computed (gas phase, Å, at the energy minimum)

## N#C[C@@H]1C[C@@H]1S, C4H5NS

11
N#C[C@@H]1C[C@@H]1S C4H5NS
H -0.6525 -1.1130 2.1988
H -1.2186 0.7996 -1.1030
H -0.1040 -0.1566 -2.1953
C 0.6627 1.3666 0.7764
C -0.3800 0.1263 -1.1921
S -1.4627 -0.9406 1.1478
N 0.6301 2.2112 1.5664
C -0.1987 -0.8774 -0.0966
H 0.2427 -1.8241 -0.3699
C 0.7390 0.3123 -0.1981
H 1.7418 0.0957 -0.5343

Harmonic vibrations (cm^-1): 115, 181, 217, 314, 325, 528, 582, 688, 778, 846, 900, 936, 1031, 1068, 1090, 1129, 1152, 1215, 1324, 1393, 1488, 2296, 2698, 3158, 3180, 3193, 3257
Zero-point energy: 50.2 kcal/mol
Entropy at 298.15 K (vibrations below 60 cm^-1 counted as 60): 332.9 J/(mol K)
Rotational constants (GHz): 4.424, 2.394, 1.732

## N#C[C@@H]1C[C@H]1S, C4H5NS

11
N#C[C@@H]1C[C@H]1S C4H5NS
H 1.5787 -0.3930 1.1103
C -0.5203 -0.4262 0.4150
H -0.1024 1.3935 -0.7861
H -0.4679 -1.4916 0.2488
H 0.6072 1.0881 1.5713
C 1.0606 -0.2290 -1.5483
C 0.7220 0.2342 0.9219
C 0.3089 0.4332 -0.5163
H -2.7840 -0.0273 -0.0765
N 1.6616 -0.7807 -2.3690
S -2.0645 0.1990 1.0289

Harmonic vibrations (cm^-1): 130, 169, 248, 297, 330, 495, 534, 728, 790, 865, 904, 980, 1008, 1075, 1091, 1115, 1150, 1227, 1287, 1395, 1488, 2293, 2698, 3159, 3189, 3203, 3258
Zero-point energy: 50.2 kcal/mol
Entropy at 298.15 K (vibrations below 60 cm^-1 counted as 60): 332.2 J/(mol K)
Rotational constants (GHz): 8.851, 1.482, 1.357

## FC/C=C/C=C\Cc1ccccc1, C12H13F

26
FC/C=C/C=C\Cc1ccccc1 C12H13F
H -0.8190 2.3797 -0.0796
H 0.4902 -1.9328 3.9042
H 1.4462 0.3424 0.3927
H -0.1828 -1.1551 5.3548
H 0.5514 -0.4944 2.0562
C -0.9515 -0.4089 3.4999
H -1.7804 1.5592 1.9116
H -0.0711 -1.1031 -5.0567
C 1.0230 0.3979 -3.9802
H 1.5174 0.7848 -4.8602
H -0.7477 -0.9543 -0.8297
C 0.1310 -0.6610 -4.0915
C -0.4077 -1.5024 4.3461
C 0.9404 1.0796 -0.2304
H -1.8658 0.0641 3.8406
C 1.2822 0.9638 -2.7347
H 1.9794 1.7879 -2.6526
C -0.5028 -1.1490 -2.9522
C 0.6562 0.4798 -1.5890
C -0.8630 1.0995 1.5620
H -1.2004 -1.9710 -3.0310
C -0.2436 -0.5801 -1.7120
C -0.3548 0.0080 2.3748
C -0.3100 1.5720 0.4337
F -1.3494 -2.5213 4.4769
H 1.6323 1.9150 -0.3541

Harmonic vibrations (cm^-1): 14, 21, 54, 92, 118, 147, 183, 238, 270, 367, 397, 410, 428, 478, 514, 570, 628, 635, 710, 747, 755, 836, 858, 862, 922, 935, 968, 977, 988, 1005, 1014, 1016, 1021, 1037, 1050, 1099, 1122, 1158, 1173, 1200, 1214, 1224, 1253, 1276, 1304, 1312, 1336, 1341, 1366, 1405, 1448, 1484, 1491, 1514, 1532, 1633, 1652, 1664, 1712, 3044, 3053, 3092, 3107, 3148, 3158, 3163, 3169, 3170, 3171, 3186, 3195, 3207
Zero-point energy: 135.9 kcal/mol
Entropy at 298.15 K (vibrations below 60 cm^-1 counted as 60): 467.3 J/(mol K)
Rotational constants (GHz): 1.756, 0.280, 0.255